Calculated effects of one substituent (gas phase, 298.15 K, ±2 kJ/mol)

Bond dissociation enthalpy

substituent	molecule	product	bond dissociation enthalpy (kJ/mol)
methoxy	COCC(C)CN	COCC(C)[CH]N + [H]	384.0
methoxycarbonyl	COC(=O)CC(C)CN	COC(=O)CC(C)[CH]N + [H]	384.3
methylthio	CSCC(C)CN	CSCC(C)[CH]N + [H]	385.0
acetyl	CC(=O)CC(C)CN	CC(=O)CC(C)[CH]N + [H]	385.8
isopropyl	CC(C)CC(C)CN	CC(C)CC(C)[CH]N + [H]	386.5
mercapto	CC(CN)CS	CC([CH]N)CS + [H]	386.8
cyano	CC(CN)CC#N	CC([CH]N)CC#N + [H]	387.4
hydroxymethyl	CC(CN)CCO	CC([CH]N)CCO + [H]	389.6

substituent	molecule	product	bond dissociation enthalpy (kJ/mol)
hydroxy	O=C(CO)Nc1cccc(C(=O)O)c1	O=C([CH]O)Nc1cccc(C(=O)O)c1 + [H]	351.1
formyl	O=CCC(=O)Nc1cccc(C(=O)O)c1	O=C[CH]C(=O)Nc1cccc(C(=O)O)c1 + [H]	375.0
methoxycarbonyl	COC(=O)CC(=O)Nc1cccc(C(=O)O)c1	COC(=O)[CH]C(=O)Nc1cccc(C(=O)O)c1 + [H]	386.1
ethyl	CCCC(=O)Nc1cccc(C(=O)O)c1	CC[CH]C(=O)Nc1cccc(C(=O)O)c1 + [H]	392.0
bromo	O=C(CBr)Nc1cccc(C(=O)O)c1	O=C([CH]Br)Nc1cccc(C(=O)O)c1 + [H]	392.6
isopropyl	CC(C)CC(=O)Nc1cccc(C(=O)O)c1	CC(C)[CH]C(=O)Nc1cccc(C(=O)O)c1 + [H]	393.4
methylsulfonyl	CS(=O)(=O)CC(=O)Nc1cccc(C(=O)O)c1	CS(=O)(=O)[CH]C(=O)Nc1cccc(C(=O)O)c1 + [H]	416.3
trifluoromethyl	O=C(CC(F)(F)F)Nc1cccc(C(=O)O)c1	O=C([CH]C(F)(F)F)Nc1cccc(C(=O)O)c1 + [H]	417.9

Deprotonation enthalpy

substituent	molecule	product	deprotonation enthalpy (kJ/mol)
nitro	O=C(C[N+](=O)[O-])OC[N+](=O)[O-]	O=C(C[N+](=O)[O-])O[CH-][N+](=O)[O-]	1411.9
formyl	O=CCOC(=O)C[N+](=O)[O-]	O=C[CH-]OC(=O)C[N+](=O)[O-]	1424.1
carboxy	O=C(O)COC(=O)C[N+](=O)[O-]	O=C(O)[CH-]OC(=O)C[N+](=O)[O-]	1454.6
acetyl	CC(=O)COC(=O)C[N+](=O)[O-]	CC(=O)[CH-]OC(=O)C[N+](=O)[O-]	1467.3
cyano	N#CCOC(=O)C[N+](=O)[O-]	N#C[CH-]OC(=O)C[N+](=O)[O-]	1477.9
methylsulfonyl	CS(=O)(=O)COC(=O)C[N+](=O)[O-]	CS(=O)(=O)[CH-]OC(=O)C[N+](=O)[O-]	1479.1
carbamoyl	NC(=O)COC(=O)C[N+](=O)[O-]	NC(=O)[CH-]OC(=O)C[N+](=O)[O-]	1487.5
methoxycarbonyl	COC(=O)COC(=O)C[N+](=O)[O-]	COC(=O)[CH-]OC(=O)C[N+](=O)[O-]	1492.6